**Vibrations of CO[C@@H]1C[C@H]2C[C@@H](S(N)(=O)=O)CC[C@@]21NC(=O)Nc1cc[nH]c1F, C14H21FN4O4S (computed, isolated molecules, harmonic)**

Harmonic vibrations (cm^-1): 34, 42, 48, 58, 66, 68, 80, 91, 109, 132, 150, 178, 193, 210, 223, 239, 249, 267, 279, 281, 311, 320, 367, 375, 382, 409, 420, 430, 435, 446, 470, 476, 487, 515, 528, 536, 566, 579, 624, 631, 635, 675, 690, 720, 733, 770, 783, 801, 833, 838, 857, 864, 873, 913, 915, 944, 957, 976, 990, 1001, 1044, 1073, 1080, 1087, 1090, 1101, 1116, 1127, 1139, 1165, 1173, 1176, 1184, 1184, 1188, 1204, 1239, 1242, 1248, 1264, 1276, 1283, 1301, 1304, 1329, 1339, 1345, 1347, 1368, 1378, 1392, 1396, 1421, 1430, 1436, 1480, 1482, 1500, 1501, 1507, 1512, 1517, 1526, 1551, 1559, 1590, 1674, 1762, 3003, 3036, 3050, 3057, 3061, 3062, 3066, 3072, 3082, 3104, 3109, 3120, 3140, 3143, 3259, 3286, 3538, 3620, 3637, 3652, 3661
Zero-point energy: 959.7 kJ/mol
Entropy at 298.15 K (vibrations below 60 cm^-1 counted as 60): 666.3 J/(mol K)
Rotational constants (GHz): 0.278, 0.207, 0.145